Conformers (computed, gas phase, atoms numbered as in the SMILES, hydrogens last, ±0.004 eV)

C[C@H]1SC[C@H](NS(=O)(=O)c2nnn[nH]2)[C@H]1C(=O)O:

conformer	shape	relative energy (eV)
1	C4-C5-N6-S7 51°; C5-N6-S7-O8 -57°; N6-S7-C10-N11 -60°; C5-C15-C16-O17 -3°; C15-C16-O18-H29 179°; hydrogen bond N6-H···O17 2.11 Å	0.000
2	C4-C5-N6-S7 78°; C5-N6-S7-O8 -139°; N6-S7-C10-N11 158°; C5-C15-C16-O17 14°; C15-C16-O18-H29 -178°; hydrogen bond N14-H···O17 1.82 Å	0.022
3	C4-C5-N6-S7 165°; C5-N6-S7-O8 -155°; N6-S7-C10-N11 -49°; C5-C15-C16-O17 28°; C15-C16-O18-H29 -179°	0.039
4	C4-C5-N6-S7 123°; C5-N6-S7-O8 47°; N6-S7-C10-N11 -33°; C5-C15-C16-O17 29°; C15-C16-O18-H29 -179°	0.049
5	C4-C5-N6-S7 61°; C5-N6-S7-O8 148°; N6-S7-C10-N11 67°; C5-C15-C16-O17 -5°; C15-C16-O18-H29 178°; hydrogen bond N6-H···O17 2.12 Å	0.075

C[C@H]1SC[C@@H](NS(=O)(=O)c2nnn[nH]2)[C@H]1C(=O)O:

conformer	shape	relative energy (eV)
1	C4-C5-N6-S7 -138°; C5-N6-S7-O8 169°; N6-S7-C10-N11 52°; C5-C15-C16-O17 4°; C15-C16-O18-H29 178°; hydrogen bond N6-H···O17 2.15 Å	0.000
2	C4-C5-N6-S7 -109°; C5-N6-S7-O8 -36°; N6-S7-C10-N11 -52°; C5-C15-C16-O17 13°; C15-C16-O18-H29 180°; hydrogen bond N6-H···O17 2.28 Å	0.040
3	C4-C5-N6-S7 -87°; C5-N6-S7-O8 45°; N6-S7-C10-N11 61°; C5-C15-C16-O17 33°; C15-C16-O18-H29 -178°; hydrogen bond N6-H···O17 1.97 Å	0.058
4	C4-C5-N6-S7 -133°; C5-N6-S7-O8 153°; N6-S7-C10-N11 -46°; C5-C15-C16-O17 -13°; C15-C16-O18-H29 179°	0.066

C[C@H]1SC[C@@H](NS(=O)(=O)c2nnn[nH]2)[C@@H]1C(=O)O:

conformer	shape	relative energy (eV)
1	C4-C5-N6-S7 -111°; C5-N6-S7-O8 46°; N6-S7-C10-N11 64°; C5-C15-C16-O17 71°; C15-C16-O18-H29 171°	0.000
2	C4-C5-N6-S7 -128°; C5-N6-S7-O8 30°; N6-S7-C10-N11 -49°; C5-C15-C16-O17 -41°; C15-C16-O18-H29 -176°	0.010
3	C4-C5-N6-S7 -89°; C5-N6-S7-O8 179°; N6-S7-C10-N11 -3°; C5-C15-C16-O17 77°; C15-C16-O18-H29 172°; hydrogen bond N6-H···O17 2.12 Å	0.059
4	C4-C5-N6-S7 -89°; C5-N6-S7-O8 45°; N6-S7-C10-N11 -11°; C5-C15-C16-O17 78°; C15-C16-O18-H29 172°; hydrogen bond N6-H···O17 2.13 Å	0.060

C[C@H]1SC[C@H]1CCO:

conformer	shape	relative energy (eV)
1	C4-C5-C6-C7 -66°; C5-C6-C7-O8 -62°; C6-C7-O8-H20 178°	0.000
2	C4-C5-C6-C7 -177°; C5-C6-C7-O8 63°; C6-C7-O8-H20 -178°	0.006
3	C4-C5-C6-C7 -175°; C5-C6-C7-O8 -178°; C6-C7-O8-H20 -180°	0.022
4	C4-C5-C6-C7 -66°; C5-C6-C7-O8 -179°; C6-C7-O8-H20 180°	0.022
5	C4-C5-C6-C7 -175°; C5-C6-C7-O8 -177°; C6-C7-O8-H20 -62°	0.028

C[C@H]1SC[C@@H]1CCO:

conformer	shape	relative energy (eV)
1	C4-C5-C6-C7 66°; C5-C6-C7-O8 62°; C6-C7-O8-H20 -178°	0.000
2	C4-C5-C6-C7 73°; C5-C6-C7-O8 -63°; C6-C7-O8-H20 -179°	0.009
3	C4-C5-C6-C7 -46°; C5-C6-C7-O8 -67°; C6-C7-O8-H20 81°	0.014
4	C4-C5-C6-C7 -173°; C5-C6-C7-O8 -57°; C6-C7-O8-H20 -65°	0.016
5	C4-C5-C6-C7 -178°; C5-C6-C7-O8 -63°; C6-C7-O8-H20 -179°	0.027

C[C@H]1SC[C@H]2[C@@H](F)C[C@H](C=O)C[C@]12NCC=O:

conformer	shape	relative energy (eV)
1	C8-C9-C10-O11 -2°; C12-C13-N14-C15 175°; C13-N14-C15-C16 151°; N14-C15-C16-O17 -11°; C4 on C5 equatorial; F7 on C6 axial; C10 on C9 equatorial; N14 on C13 axial; C2 on C13 equatorial; hydrogen bond N14-H···O17 2.17 Å	0.000
2	C8-C9-C10-O11 -125°; C12-C13-N14-C15 -50°; C13-N14-C15-C16 123°; N14-C15-C16-O17 -6°; C4 on C5 equatorial; F7 on C6 axial; C10 on C9 equatorial; N14 on C13 axial; C2 on C13 equatorial; hydrogen bond N14-H···O17 2.25 Å	0.009
3	C8-C9-C10-O11 -123°; C12-C13-N14-C15 176°; C13-N14-C15-C16 150°; N14-C15-C16-O17 -10°; C4 on C5 equatorial; F7 on C6 axial; C10 on C9 equatorial; N14 on C13 axial; C2 on C13 equatorial; hydrogen bond N14-H···O17 2.18 Å	0.012
4	C8-C9-C10-O11 -5°; C12-C13-N14-C15 -46°; C13-N14-C15-C16 -150°; N14-C15-C16-O17 10°; C4 on C5 equatorial; F7 on C6 axial; C10 on C9 equatorial; N14 on C13 axial; C2 on C13 equatorial	0.056
5	C8-C9-C10-O11 -7°; C12-C13-N14-C15 169°; C13-N14-C15-C16 -164°; N14-C15-C16-O17 11°; C4 on C5 equatorial; F7 on C6 axial; C10 on C9 equatorial; N14 on C13 axial; C2 on C13 equatorial	0.077